# Bond lengths and angles (computed, isolated molecules, atoms numbered as in the SMILES, hydrogens last)

## C=CCCOC(=O)CNC(C)=O

bond: length (Å)
- C1=C2: 1.332
- C2-C3: 1.497
- C3-C4: 1.519
- C4-O5: 1.439
- O5-C6: 1.335
- C6=O7: 1.206
- C6-C8: 1.506
- C8-N9: 1.436
- N9-C10: 1.355
- C10-C11: 1.508
- C10=O12: 1.220

angle: value (degrees)
- C1-C2-C3: 123.7
- C2-C3-C4: 112.7
- C3-C4-O5: 109.8
- C4-O5-C6: 116.6
- O5-C6-O7: 125.2
- O5-C6-C8: 110.5
- O7-C6-C8: 124.2
- C6-C8-N9: 109.0
- C8-N9-C10: 120.7
- N9-C10-C11: 115.6
- N9-C10-O12: 121.7
- C11-C10-O12: 122.7

## C=CCCOC(=O)CS

bond: length (Å)
- C1=C2: 1.332
- C2-C3: 1.497
- C3-C4: 1.519
- C4-O5: 1.439
- O5-C6: 1.342
- C6=O7: 1.202
- C6-C8: 1.508
- C8-S9: 1.804

angle: value (degrees)
- C1-C2-C3: 123.7
- C2-C3-C4: 112.7
- C3-C4-O5: 110.0
- C4-O5-C6: 116.3
- O5-C6-O7: 124.8
- O5-C6-C8: 110.1
- O7-C6-C8: 125.1
- C6-C8-S9: 113.3

## C=CCCOC(=O)Cc1ccccc1

bond: length (Å)
- C1=C2: 1.331
- C2-C3: 1.497
- C3-C4: 1.520
- C4-O5: 1.438
- O5-C6: 1.342
- C6=O7: 1.205
- C6-C8: 1.509
- C8-C9: 1.511
- C9:C10: 1.395
- C10:C11: 1.390
- C11:C12: 1.392
- C12:C13: 1.390
- C13:C14: 1.391
- C14:C9: 1.392

angle: value (degrees)
- C1-C2-C3: 124.1
- C2-C3-C4: 112.5
- C3-C4-O5: 110.9
- C4-O5-C6: 115.5
- O5-C6-O7: 124.3
- O5-C6-C8: 110.9
- O7-C6-C8: 124.7
- C6-C8-C9: 108.8
- C8-C9-C10: 120.0
- C8-C9-C14: 120.8
- C10-C9-C14: 119.1
- C9-C10-C11: 120.4
- C10-C11-C12: 120.1
- C11-C12-C13: 119.7

## C=CCCOC(=O)Cc1ccncc1

bond: length (Å)
- C1=C2: 1.331
- C2-C3: 1.497
- C3-C4: 1.520
- C4-O5: 1.440
- O5-C6: 1.340
- C6=O7: 1.204
- C6-C8: 1.511
- C8-C9: 1.508
- C9:C10: 1.392
- C10:C11: 1.388
- C11:N12: 1.337
- N12:C13: 1.334
- C13:C14: 1.390
- C14:C9: 1.389

angle: value (degrees)
- C1-C2-C3: 124.1
- C2-C3-C4: 112.6
- C3-C4-O5: 111.1
- C4-O5-C6: 115.6
- O5-C6-O7: 124.5
- O5-C6-C8: 110.8
- O7-C6-C8: 124.6
- C6-C8-C9: 108.4
- C8-C9-C10: 120.7
- C8-C9-C14: 121.7
- C10-C9-C14: 117.6
- C9-C10-C11: 119.0
- C10-C11-N12: 123.9
- C11-N12-C13: 116.6

## C=CCOC(=O)CC(C)(C)C

bond: length (Å)
- C1=C2: 1.331
- C2-C3: 1.493
- C3-O4: 1.443
- O4-C5: 1.347
- C5=O6: 1.207
- C5-C7: 1.503
- C7-C8: 1.544
- C8-C9: 1.527
- C8-C10: 1.526
- C8-C11: 1.527

angle: value (degrees)
- C1-C2-C3: 122.8
- C2-C3-O4: 111.5
- C3-O4-C5: 115.2
- O4-C5-O6: 123.2
- O4-C5-C7: 111.6
- O6-C5-C7: 125.2
- C5-C7-C8: 113.1
- C7-C8-C9: 107.3
- C7-C8-C10: 110.6
- C7-C8-C11: 110.5
- C9-C8-C10: 109.3
- C9-C8-C11: 109.3
- C10-C8-C11: 109.8

## C=CCOC(=O)CC(C)=O

bond: length (Å)
- C1=C2: 1.331
- C2-C3: 1.493
- C3-O4: 1.446
- O4-C5: 1.342
- C5=O6: 1.204
- C5-C7: 1.505
- C7-C8: 1.526
- C8-C9: 1.504
- C8=O10: 1.208

angle: value (degrees)
- C1-C2-C3: 122.5
- C2-C3-O4: 111.4
- C3-O4-C5: 115.6
- O4-C5-O6: 124.1
- O4-C5-C7: 110.3
- O6-C5-C7: 125.7
- C5-C7-C8: 112.7
- C7-C8-C9: 116.9
- C7-C8-O10: 120.4
- C9-C8-O10: 122.7